Proton affinities of N#CCCCCC=O, calculated (isolated molecules, 298.15 K, machine-learned potential, ±0.5 kcal/mol)

ion formed: atom, proton affinity (kcal/mol)
N#CCCCCC=[OH+]: O, 198.5
[NH+]#CCCCCC=O: N, 192.5